Enthalpies of homolysis (calculated, isolated molecules, 298.15 K, some bonds left out, ±0.5 kcal/mol):

C=Cc1ccc(C=O)s1

bond: radicals formed | enthalpy of homolysis (kcal/mol)
C-C: [CH]=C (vinyl radical) + O=Cc1cc[c]s1 | 121.8
C-C: C=Cc1cc[c]s1 + [CH]=O (formyl radical) | 104.6
C-H: [CH]=Cc1ccc(C=O)s1 + [H] (hydrogen atom) | 111.9
C-H: C=[C]c1ccc(C=O)s1 + [H] (hydrogen atom) | 100.0
C-H: C=Cc1[c]cc(C=O)s1 + [H] (hydrogen atom) | 115.9
C-H: C=Cc1c[c]c(C=O)s1 + [H] (hydrogen atom) | 116.0
C-H: C=Cc1ccc([C]=O)s1 + [H] (hydrogen atom) | 90.3

CCNC(=O)c1cccc(S)c1

C-C: [CH3] (methyl radical) + [CH2]NC(=O)c1cccc(S)c1 | 83.3
C-N: [CH2]C (ethyl radical) + [NH]C(=O)c1cccc(S)c1 | 94.5
C-N: CC[NH] + O=[C]c1cccc(S)c1 | 96.5
C-C: CCN[C]=O + Sc1c[c]ccc1 | 101.1
C-S: CCNC(=O)c1c[c]ccc1 + [SH] (sulfanyl radical) | 87.9
C-H: [CH2]CNC(=O)c1cccc(S)c1 + [H] (hydrogen atom) | 102.3
C-H: C[CH]NC(=O)c1cccc(S)c1 + [H] (hydrogen atom) | 92.8
N-H: CC[N]C(=O)c1cccc(S)c1 + [H] (hydrogen atom) | 106.3
C-H: CCNC(=O)c1[c]ccc(S)c1 + [H] (hydrogen atom) | 111.4
C-H: CCNC(=O)c1c[c]cc(S)c1 + [H] (hydrogen atom) | 112.9
C-H: CCNC(=O)c1cc[c]c(S)c1 + [H] (hydrogen atom) | 113.3
S-H: CCNC(=O)c1cccc([S])c1 + [H] (hydrogen atom) | 80.6
C-H: CCNC(=O)c1[c]c(S)ccc1 + [H] (hydrogen atom) | 111.7

ClCOCc1ccccc1

C-Cl: [Cl] (chlorine atom) + [CH2]OCc1ccccc1 | 84.3
C-O: [CH2]Cl + [O]Cc1ccccc1 | 87.0
C-O: [O]CCl + [CH2]c1ccccc1 (benzyl radical) | 73.8
C-C: [CH2]OCCl + [c]1ccccc1 (phenyl radical) | 101.4
C-H: Cl[CH]OCc1ccccc1 + [H] (hydrogen atom) | 96.9
C-H: ClCO[CH]c1ccccc1 + [H] (hydrogen atom) | 86.0
C-H: ClCOCc1[c]cccc1 + [H] (hydrogen atom) | 113.2
C-H: ClCOCc1c[c]ccc1 + [H] (hydrogen atom) | 112.7
C-H: ClCOCc1cc[c]cc1 + [H] (hydrogen atom) | 112.8

CS(=O)CC(=O)NCCC(=O)O

C-S: [CH3] (methyl radical) + O=[S]CC(=O)NCCC(=O)O | 57.3
C-S: C[S]=O + [CH2]C(=O)NCCC(=O)O | 53.1
C-C: [CH2]S(C)=O + O=[C]NCCC(=O)O | 90.7
C-N: CS(=O)C[C]=O + [NH]CCC(=O)O | 103.4
C-N: CS(=O)CC([NH])=O + [CH2]CC(=O)O | 100.2
C-C: [CH2]NC(=O)CS(C)=O + [CH2]C(=O)O | 80.9
C-C: [CH2]CNC(=O)CS(C)=O + O=[C]O | 95.5
C-O: CS(=O)CC(=O)NCC[C]=O + [OH] (hydroxyl radical) | 110.7
C-H: [CH2]S(=O)CC(=O)NCCC(=O)O + [H] (hydrogen atom) | 101.5
C-H: CS(=O)[CH]C(=O)NCCC(=O)O + [H] (hydrogen atom) | 97.4
N-H: CS(=O)CC(=O)[N]CCC(=O)O + [H] (hydrogen atom) | 111.9
C-H: CS(=O)CC(=O)N[CH]CC(=O)O + [H] (hydrogen atom) | 94.7
C-H: CS(=O)CC(=O)NC[CH]C(=O)O + [H] (hydrogen atom) | 97.2
O-H: CS(=O)CC(=O)NCCC([O])=O + [H] (hydrogen atom) | 110.5

O=[N+]([O-])C1CCC2CCOCC2N1

C-H: O=[N+]([O-])[C]1CCC2CCOCC2N1 + [H] (hydrogen atom) | 81.6
C-H: O=[N+]([O-])C1[CH]CC2CCOCC2N1 + [H] (hydrogen atom) | 99.9
C-H: O=[N+]([O-])C1C[CH]C2CCOCC2N1 + [H] (hydrogen atom) | 100.2
C-H: O=[N+]([O-])C1CC[C]2CCOCC2N1 + [H] (hydrogen atom) | 98.5
C-H: O=[N+]([O-])C1CCC2[CH]COCC2N1 + [H] (hydrogen atom) | 101.0
C-H: O=[N+]([O-])C1CCC2C[CH]OCC2N1 + [H] (hydrogen atom) | 96.3
C-H: O=[N+]([O-])C1CCC2CCO[CH]C2N1 + [H] (hydrogen atom) | 97.4
C-H: O=[N+]([O-])C1CCC2CCOC[C]2N1 + [H] (hydrogen atom) | 94.1
N-H: O=[N+]([O-])C1CCC2CCOCC2[N]1 + [H] (hydrogen atom) | 101.7

CC(=O)NC1CNC(=O)C1

C-C: [CH3] (methyl radical) + O=[C]NC1CNC(=O)C1 | 89.1
C-N: C[C]=O (acetyl radical) + [NH]C1CNC(=O)C1 | 96.8
C-N: CC([NH])=O + O=C1C[CH]CN1 | 94.7
C-H: [CH2]C(=O)NC1CNC(=O)C1 + [H] (hydrogen atom) | 98.5
N-H: CC(=O)[N]C1CNC(=O)C1 + [H] (hydrogen atom) | 107.9
C-H: CC(=O)N[C]1CNC(=O)C1 + [H] (hydrogen atom) | 93.5
C-H: CC(=O)NC1[CH]NC(=O)C1 + [H] (hydrogen atom) | 93.7
N-H: CC(=O)NC1C[N]C(=O)C1 + [H] (hydrogen atom) | 108.8
C-H: CC(=O)NC1[CH]C(=O)NC1 + [H] (hydrogen atom) | 97.2

CC(C)(C)C(CO)CCC#N

C-C: [CH3] (methyl radical) + C[C](C)C(CO)CCC#N | 84.2
C-C: C[C](C)C (tert-butyl radical) + N#CCC[CH]CO | 82.9
C-C: CC(C)(C)[CH]CCC#N + [CH2]O | 83.1
C-O: [CH2]C(CCC#N)C(C)(C)C + [OH] (hydroxyl radical) | 92.7
C-C: CC(C)(C)[CH]CO + [CH2]CC#N | 88.2
C-C: [CH2]C(CO)C(C)(C)C + [CH2]C#N | 82.8
C-C: [CH2]CC(CO)C(C)(C)C + [C]#N | 121.6
C-H: [CH2]C(C)(C)C(CO)CCC#N + [H] (hydrogen atom) | 101.4
C-H: CC(C)(C)[C](CO)CCC#N + [H] (hydrogen atom) | 96.4
C-H: CC(C)(C)C([CH]O)CCC#N + [H] (hydrogen atom) | 93.9
O-H: CC(C)(C)C(C[O])CCC#N + [H] (hydrogen atom) | 104.3
C-H: CC(C)(C)C([CH]CC#N)CO + [H] (hydrogen atom) | 98.7
C-H: CC(C)(C)C(CO)C[CH]C#N + [H] (hydrogen atom) | 92.5

CS(=O)(=O)C1CCCCC1Br

C-S: [CH3] (methyl radical) + O=[S](=O)C1CCCCC1Br | 69.8
C-S: C[S](=O)=O + BrC1[CH]CCCC1 | 66.5
C-Br: CS(=O)(=O)C1[CH]CCCC1 + [Br] (bromine atom) | 70.0
C-H: [CH2]S(=O)(=O)C1CCCCC1Br + [H] (hydrogen atom) | 103.6
C-H: CS(=O)(=O)[C]1CCCCC1Br + [H] (hydrogen atom) | 93.0
C-H: CS(=O)(=O)C1[CH]CCCC1Br + [H] (hydrogen atom) | 97.5
C-H: CS(=O)(=O)C1C[CH]CCC1Br + [H] (hydrogen atom) | 99.3
C-H: CS(=O)(=O)C1CC[CH]CC1Br + [H] (hydrogen atom) | 99.5
C-H: CS(=O)(=O)C1CCC[CH]C1Br + [H] (hydrogen atom) | 96.8
C-H: CS(=O)(=O)C1CCCC[C]1Br + [H] (hydrogen atom) | 95.1